**Bond strengths (calculated, isolated molecules, 298.15 K, ±2 kJ/mol)**

CC(=O)OCNC(=O)CC=[N+]=[N-]:

bond: radicals formed, bond dissociation enthalpy (kJ/mol)
C-C: CC(=O)OCN[C]=O + [CH2]C=[N+]=[N-], 288.2
C-H: CC(=O)OCNC(=O)[CH]C=[N+]=[N-] + [H], 312.0
C-C: [CH2]C(=O)NCOC(C)=O + [CH]=[N+]=[N-], 339.3
C-O: CC([O])=O + [CH2]NC(=O)CC=[N+]=[N-], 361.6
C-C: [CH3] + [N-]=[N+]=CCC(=O)NCO[C]=O, 398.9
C-H: CC(=O)OCNC(=O)C[C]=[N+]=[N-] + [H], 399.1
C-H: [CH2]C(=O)OCNC(=O)CC=[N+]=[N-] + [H], 406.6
C-N: CC(=O)OC[NH] + [N-]=[N+]=CC[C]=O, 410.5
C-N: [CH2]OC(C)=O + [N-]=[N+]=CCC([NH])=O, 414.1
C-H: CC(=O)O[CH]NC(=O)CC=[N+]=[N-] + [H], 418.7
C-O: C[C]=O + [N-]=[N+]=CCC(=O)NC[O], 422.9
N-H: CC(=O)OC[N]C(=O)CC=[N+]=[N-] + [H], 461.4

CC(=O)Nc1csc(Cl)n1:

C-N: C[C]=O + [NH]c1csc(Cl)n1, 347.6
C-C: [CH3] + O=[C]Nc1csc(Cl)n1, 375.8
C-Cl: CC(=O)Nc1cs[c]n1 + [Cl], 392.6
C-H: [CH2]C(=O)Nc1csc(Cl)n1 + [H], 409.5
N-H: CC(=O)[N]c1csc(Cl)n1 + [H], 411.6
C-N: CC([NH])=O + Clc1n[c]cs1, 483.6
C-H: CC(=O)Nc1[c]sc(Cl)n1 + [H], 500.0

C1CC(C2CCO2)C1:

C-C: [CH]1CCC1 + [CH]1CCO1, 375.5
C-H: C1CC([C]2CCO2)C1 + [H], 393.5
C-H: [CH]1CC(C2CCC2)O1 + [H], 398.0
C-H: C1C[C](C2CCO2)C1 + [H], 413.8
C-H: [CH]1CC(C2CCO2)C1 + [H], 418.8
C-H: [CH]1CCC1C1CCO1 + [H], 421.1
C-H: [CH]1COC1C1CCC1 + [H], 426.2

CCC1CCC(C(=O)O)C1:

C-C: [CH2]C + O=C(O)C1C[CH]CC1, 359.4
C-H: CCC1CC[C](C(=O)O)C1 + [H], 369.6
C-C: [CH3] + [CH2]C1CCC(C(=O)O)C1, 374.1
C-C: CCC1C[CH]CC1 + O=[C]O, 374.9
C-H: CC[C]1CCC(C(=O)O)C1 + [H], 399.0
C-H: CCC1C[CH]C(C(=O)O)C1 + [H], 404.1
C-H: CCC1[CH]CC(C(=O)O)C1 + [H], 406.3
C-H: CCC1[CH]C(C(=O)O)CC1 + [H], 407.3
C-H: C[CH]C1CCC(C(=O)O)C1 + [H], 413.2
C-H: [CH2]CC1CCC(C(=O)O)C1 + [H], 423.6
O-H: CCC1CCC(C([O])=O)C1 + [H], 456.2
C-O: CCC1CCC([C]=O)C1 + [OH], 456.8

C=CCC=CCOC(C=C)C(N)=O:

C-C: C=C[CH]OCC=CCC=C + N[C]=O, 291.2
C-O: C=CCC=CC[O] + C=C[CH]C(N)=O, 291.7
C-O: [CH2]C=CCC=C + C=CC([O])C(N)=O, 296.3
C-H: C=C[CH]C=CCOC(C=C)C(N)=O + [H], 323.5
C-H: C=CCC=CCO[C](C=C)C(N)=O + [H], 339.4
C-H: C=CCC=C[CH]OC(C=C)C(N)=O + [H], 355.2
C-C: [CH]=C + [CH2]C=CCOC(C=C)C(N)=O, 360.3
C-C: [CH2]C=C + [CH]=CCOC(C=C)C(N)=O, 364.5
C-C: C=CCC=CCO[CH]C(N)=O + [CH]=C, 375.9
C-C: [CH]=CCC=C + [CH2]OC(C=C)C(N)=O, 412.9
C-N: C=CCC=CCOC([C]=O)C=C + [NH2], 422.2
C-H: C=[C]CC=CCOC(C=C)C(N)=O + [H], 451.0
C-H: C=CC[C]=CCOC(C=C)C(N)=O + [H], 457.2
C-H: C=CCC=[C]COC(C=C)C(N)=O + [H], 458.0
C-H: C=[C]C(OCC=CCC=C)C(N)=O + [H], 462.4
C-H: [CH]=CCC=CCOC(C=C)C(N)=O + [H], 465.0
C-H: [CH]=CC(OCC=CCC=C)C(N)=O + [H], 468.5
N-H: C=CCC=CCOC(C=C)C([NH])=O + [H], 484.2

C=C(C=CB(O)O)c1ccco1:

C-H: C=C([C]=CB(O)O)c1ccco1 + [H], 414.0
C-H: C=C(C=[C]B(O)O)c1ccco1 + [H], 432.9
C-C: C=[C]c1ccco1 + [CH]=CB(O)O, 441.1
C-C: C=[C]C=CB(O)O + [c]1ccco1, 466.0
C-H: [CH]=C(C=CB(O)O)c1ccco1 + [H], 475.4
O-H: C=C(C=CB([O])O)c1ccco1 + [H], 481.4
C-B: [CH]=CC(=C)c1ccco1 + O[B]O, 483.5
C-H: C=C(C=CB(O)O)c1[c]cco1 + [H], 494.5
C-H: C=C(C=CB(O)O)c1cc[c]o1 + [H], 501.3
C-H: C=C(C=CB(O)O)c1c[c]co1 + [H], 501.7
B-O: C=C(C=C[B]O)c1ccco1 + [OH], 618.5

CN(C)C1=CC(c2ccc([N+](=O)[O-])cc2)C1:

C-N: [CH3] + C[N]C1=CC(c2ccc([N+](=O)[O-])cc2)C1, 292.6
C-N: CN(C)C1=CC(c2cc[c]cc2)C1 + O=[N+][O-], 313.0
C-H: CN(C)C1=C[C](c2ccc([N+](=O)[O-])cc2)C1 + [H], 324.3
C-H: [CH2]N(C)C1=CC(c2ccc([N+](=O)[O-])cc2)C1 + [H], 382.1
C-H: CN(C)C1=CC(c2ccc([N+](=O)[O-])cc2)[CH]1 + [H], 385.1
C-C: CN(C)C1=C[CH]C1 + O=[N+]([O-])c1cc[c]cc1, 406.6
C-N: C[N]C + O=[N+]([O-])c1ccc(C2C=[C]C2)cc1, 426.6
C-H: CN(C)C1=CC(c2[c]cc([N+](=O)[O-])cc2)C1 + [H], 475.0
C-H: CN(C)C1=[C]C(c2ccc([N+](=O)[O-])cc2)C1 + [H], 476.2
C-H: CN(C)C1=CC(c2c[c]c([N+](=O)[O-])cc2)C1 + [H], 480.9

OC1Cc2ccccc21:

C-H: O[C]1Cc2ccccc21 + [H], 369.9
C-O: [OH] + [CH]1Cc2ccccc21, 370.1
C-H: OC1[CH]c2ccccc21 + [H], 386.0
O-H: [O]C1Cc2ccccc21 + [H], 439.7
C-H: OC1Cc2c[c]ccc21 + [H], 469.3
C-H: OC1Cc2cc[c]cc21 + [H], 469.8
C-H: OC1Cc2[c]cccc21 + [H], 470.9
C-H: OC1Cc2ccc[c]c21 + [H], 471.7